Computed electron affinities of radicals (gas phase, 298.15 K, from a machine-learned potential, ±0.02 eV):

| radical | anion | electron affinity (eV) |
| --- | --- | --- |
| [NH]Cc1ccc2cc(C3CC3)oc2c1 | [NH-]Cc1ccc2cc(C3CC3)oc2c1 | 1.041 |
| [NH]Cc1ccc2cc(Cc3ccccc3)oc2c1 | [NH-]Cc1ccc2cc(Cc3ccccc3)oc2c1 | 1.058 |
| [NH]Cc1ccc2cc(C=O)oc2c1 | [NH-]Cc1ccc2cc(C=O)oc2c1 | 1.463 |
| [NH]c1cc2ccc(-c3ccccc3)cc2o1 | [NH-]c1cc2ccc(-c3ccccc3)cc2o1 | 2.020 |
| [NH]c1cc2ccc(Br)cc2o1 | [NH-]c1cc2ccc(Br)cc2o1 | 2.102 |
| [NH]c1cc2ccc(C(F)(F)F)cc2o1 | [NH-]c1cc2ccc(C(F)(F)F)cc2o1 | 2.345 |
| [NH]c1cc2ccc(C(=O)O)cc2o1 | [NH-]c1cc2ccc(C(=O)O)cc2o1 | 2.400 |
| [NH]c1cc2ccc(C=O)cc2o1 | [NH-]c1cc2ccc(C=O)cc2o1 | 2.503 |
| Nc1cc2ccc(C([O])=O)cc2o1 | Nc1cc2ccc(C(=O)[O-])cc2o1 | 3.484 |